Bond strengths (computed, isolated molecules, 298.15 K, from a machine-learned potential, ±1.9 kJ/mol):

O=C=CCc1cccs1

| bond | radicals formed | bond dissociation enthalpy (kJ/mol) |
| --- | --- | --- |
| C-C | [CH]=C=O + [CH2]c1cccs1 | 321 |
| C-H | O=C=C[CH]c1cccs1 + [H] | 324 |
| C-C | [CH2]C=C=O + [c]1cccs1 | 401 |
| C-H | O=C=[C]Cc1cccs1 + [H] | 427 |
| C-H | O=C=CCc1c[c]cs1 + [H] | 482 |
| C-H | O=C=CCc1[c]ccs1 + [H] | 483 |
| C-H | O=C=CCc1cc[c]s1 + [H] | 492 |

CP(C)c1cnsc1

| bond | radicals formed | bond dissociation enthalpy (kJ/mol) |
| --- | --- | --- |
| C-P | [CH3] + C[P]c1cnsc1 | 294 |
| C-P | C[P]C + [c]1cnsc1 | 377 |
| C-H | [CH2]P(C)c1cnsc1 + [H] | 407 |
| C-H | CP(C)c1[c]nsc1 + [H] | 460 |
| C-H | CP(C)c1[c]snc1 + [H] | 488 |

NCC1CCC(S)C1

| bond | radicals formed | bond dissociation enthalpy (kJ/mol) |
| --- | --- | --- |
| C-S | NCC1C[CH]CC1 + [SH] | 301 |
| C-C | [CH2]N + SC1C[CH]CC1 | 331 |
| C-N | [NH2] + [CH2]C1CCC(S)C1 | 360 |
| S-H | NCC1CCC([S])C1 + [H] | 367 |
| C-H | NCC1CC[C](S)C1 + [H] | 382 |
| C-H | N[CH]C1CCC(S)C1 + [H] | 387 |
| C-H | NCC1[CH]C(S)CC1 + [H] | 395 |
| C-H | NC[C]1CCC(S)C1 + [H] | 400 |
| C-H | NCC1C[CH]C(S)C1 + [H] | 403 |
| C-H | NCC1[CH]CC(S)C1 + [H] | 406 |
| N-H | [NH]CC1CCC(S)C1 + [H] | 414 |